Heats of reaction (computed, gas phase, 298.15 K, ±0.6 kcal/mol):

| reaction | type | heat of reaction (kcal/mol) | ΔG (kcal/mol) |
| --- | --- | --- | --- |
| O=C(O)c1nnc(F)s1 + methane, C ⇌ Cc1nnc(F)s1 + formic acid, O=CO | exchange of groups with methane | 3.1 | 0.6 |
| COC1CCC(C(C)=O)C1 + hydrogen, [H][H] ⇌ COC1CCC(C(C)O)C1 | hydrogenation of the C=O bond | -15.3 | -5.4 |
| CC(=O)Oc1ccc(N)cc1 + water, O ⇌ acetic acid, CC(=O)O + Nc1ccc(O)cc1 | hydrolysis of the C(=O)-O bond | -0.8 | -2.0 |
| C#CCC1C=CC(c2cccs2)C=C1 + chlorine, ClCl ⇌ C#CCC1C=CC(c2ccc(Cl)s2)C=C1 + hydrogen chloride, Cl | chlorination of the aromatic ring | -25.6 | -25.2 |